# Bonds broken and formed (calculated, gas phase, 298.15 K, bond dissociation enthalpies in kcal/mol, from a machine-learned potential, ±0.5 kcal/mol)

CCCSCC=O + O → O=CCO + CCCS
Broken: C-S in CCCSCC=O 67.1, O-H in O 118.6
Formed: C-O in O=CCO 88.3, S-H in CCCS 86.9
ΔH = 185.7 - 175.2 = 10.5 kcal/mol

CP(C)CC#N + OO → CP(C)CO + N#CO
Broken: C-C in CP(C)CC#N 117.8, O-O in OO 50.1
Formed: C-O in CP(C)CO 86.8, C-O in N#CO 117.6
ΔH = 167.9 - 204.4 = -36.5 kcal/mol